Distorted molecules, calculated positions (Å) and forces (eV/Å, ±0.009). Atoms in the order of the SMILES, hydrogens last

O=[N+]([O-])C[SiH2]C1CC1

Energy above the relaxed shape: 5.12 eV

{"atoms": ["O", "N", "O", "C", "Si", "C", "C", "C", "H", "H", "H", "H", "H", "H", "H", "H", "H"],
 "positions": [[-0.88, 1.39, -2.19], [-1.68, 0.72, -1.25], [-2.29, -0.36, -1.34], [-1.38, 1.7, 0.19], [0.06, 1.0, 0.93], [0.4, -0.85, 0.42], [1.66, -1.44, 0.49], [0.74, -1.38, -0.79], [-1.53, 2.71, -0.05], [-2.17, 1.06, 0.62], [0.05, 1.62, 2.2], [1.07, 1.55, 0.16], [-0.2, -1.58, 1.24], [2.01, -2.39, 0.95], [2.49, -0.6, 0.46], [0.95, -0.74, -1.43], [0.39, -2.36, -0.92]],
 "forces": [[-3.57, -3.5, 2.69], [3.63, 2.67, -2.4], [1.71, 3.32, 0.23], [-3.63, -4.86, -1.79], [2.05, -2.1, -1.6], [-7.01, 0.81, 9.64], [5.9, 1.89, -1.6], [0.42, -6.49, 4.15], [-0.49, 0.89, -0.32], [-0.68, 1.64, 0.91], [0.09, -0.16, 1.53], [1.83, 1.04, -0.68], [0.29, 1.85, -2.59], [-0.95, 0.95, -0.4], [-1.06, -2.15, -0.09], [2.08, 4.87, -6.36], [-0.61, -0.66, -1.31]]}

Bond to hydrogen, length, relaxed length, force on H away from its neighbour:
C4–H9 1.05 1.09 1.00
C4–H10 1.10 1.09 -0.11
Si5–H11 1.41 1.48 1.30
Si5–H12 1.38 1.47 2.13
C6–H13 1.25 1.09 -2.92
C7–H14 1.11 1.08 -1.28
C7–H15 1.18 1.08 -2.27
C8–H16 0.93 1.09 8.21
C8–H17 1.05 1.08 0.98

C=C/C=N/C#CC

Energy above the relaxed shape: 0.38 eV

{"atoms": ["C", "C", "C", "N", "C", "C", "C", "H", "H", "H", "H", "H", "H", "H"],
 "positions": [[1.98, -2.49, 1.62], [1.1, -1.56, 1.7], [0.55, -0.75, 0.69], [-0.33, 0.17, 0.89], [-0.77, 0.88, -0.17], [-1.23, 1.57, -1.05], [-1.78, 2.39, -2.12], [2.35, -3.07, 2.45], [2.38, -2.71, 0.64], [0.65, -1.31, 2.77], [0.94, -0.96, -0.31], [-2.54, 1.84, -2.67], [-2.24, 3.29, -1.72], [-1.01, 2.68, -2.82]],
 "forces": [[2.27, -2.17, -1.29], [-3.32, 2.4, 5.44], [0.04, 0.38, -1.93], [0.05, -0.11, 0.26], [0.02, -0.02, -0.01], [0.02, -0.04, 0.06], [0.01, 0.03, 0.0], [-0.14, 0.14, 0.04], [0.25, -0.27, -0.04], [0.92, -0.5, -2.27], [-0.12, 0.19, -0.25], [-0.01, -0.01, -0.01], [0.0, 0.0, 0.0], [0.0, 0.0, 0.0]]}

Bond to hydrogen, length, relaxed length, force on H away from its neighbour:
C1–H8 1.08 1.08 -0.09
C1–H9 1.08 1.08 0.18
C2–H10 1.19 1.09 -2.50
C3–H11 1.09 1.09 0.15
C7–H12 1.09 1.09 0.02
C7–H13 1.09 1.09 0.00
C7–H14 1.08 1.08 0.00

COCN(C)C(=O)Cc1ccc(F)cc1

Energy above the relaxed shape: 1.30 eV

{"atoms": ["C", "O", "C", "N", "C", "C", "O", "C", "C", "C", "C", "C", "F", "C", "C", "H", "H", "H", "H", "H", "H", "H", "H", "H", "H", "H", "H", "H", "H"],
 "positions": [[0.62, -0.5, 1.96], [1.88, -0.9, 1.47], [2.02, -0.77, 0.08], [1.15, -1.66, -0.64], [1.23, -3.06, -0.27], [0.12, -1.29, -1.46], [-0.89, -2.25, -1.91], [0.04, 0.16, -1.91], [-0.69, 1.03, -0.91], [-1.91, 0.61, -0.37], [-2.58, 1.39, 0.57], [-2.02, 2.59, 0.95], [-2.66, 3.35, 1.86], [-0.82, 3.05, 0.43], [-0.17, 2.26, -0.51], [-0.19, -1.1, 1.53], [0.42, 0.55, 1.73], [0.64, -0.65, 3.03], [3.06, -1.01, -0.13], [1.81, 0.26, -0.23], [2.26, -3.29, 0.0], [0.91, -3.68, -1.1], [0.6, -3.29, 0.59], [1.02, 0.58, -2.12], [-0.52, 0.13, -2.85], [-2.33, -0.34, -0.68], [-3.52, 1.07, 1.0], [-0.42, 4.0, 0.75], [0.77, 2.6, -0.92]],
 "forces": [[-0.06, 0.0, 0.05], [0.0, -0.06, -0.19], [0.16, 0.32, 0.21], [-1.45, -0.33, -0.86], [0.05, -0.22, 0.07], [-3.8, -4.42, -1.65], [5.6, 5.3, 2.58], [-0.42, -0.56, -0.09], [-0.06, 0.01, 0.09], [-0.01, -0.04, -0.02], [0.0, 0.06, 0.02], [-0.02, -0.03, -0.01], [0.01, 0.0, -0.01], [0.01, 0.02, 0.02], [0.0, -0.05, -0.03], [0.0, 0.01, 0.0], [0.01, 0.01, -0.01], [0.0, 0.01, -0.01], [-0.05, -0.04, -0.05], [0.0, -0.03, 0.0], [0.01, 0.03, 0.01], [-0.05, 0.06, -0.03], [0.01, 0.05, -0.05], [0.03, -0.1, 0.01], [-0.01, 0.02, -0.02], [0.03, -0.02, -0.02], [0.0, -0.01, 0.0], [0.0, 0.01, 0.0], [0.02, 0.02, 0.0]]}

Bond to hydrogen, length, relaxed length, force on H away from its neighbour:
C1–H16 1.10 1.10 -0.01
C1–H17 1.09 1.09 0.01
C1–H18 1.08 1.08 -0.01
C3–H19 1.09 1.09 -0.03
C3–H20 1.10 1.10 -0.03
C5–H21 1.09 1.09 0.01
C5–H22 1.08 1.08 0.00
C5–H23 1.09 1.09 -0.06
C8–H24 1.09 1.09 -0.01
C8–H25 1.09 1.09 0.02
C10–H26 1.08 1.08 0.01
C11–H27 1.08 1.08 0.00
C14–H28 1.08 1.08 0.01
C15–H29 1.08 1.08 0.02

CC#C/C(CS(C)(=O)=O)=N/C

Energy above the relaxed shape: 3.09 eV

{"atoms": ["C", "C", "C", "C", "C", "S", "C", "O", "O", "N", "C", "H", "H", "H", "H", "H", "H", "H", "H", "H", "H", "H"],
 "positions": [[-3.37, -1.67, -0.98], [-2.19, -0.71, -0.85], [-1.26, -0.06, -0.75], [-0.08, 0.88, -0.38], [0.36, 0.95, 0.96], [1.63, -0.14, 1.59], [1.17, -1.72, 1.14], [1.76, 0.06, 3.06], [2.73, 0.21, 0.6], [0.38, 1.58, -1.47], [1.42, 2.38, -1.21], [-4.1, -1.28, -1.61], [-2.86, -2.55, -1.71], [-3.64, -2.15, -0.13], [-0.65, 0.79, 1.52], [0.61, 1.99, 1.24], [1.86, -2.45, 1.35], [0.89, -1.9, -0.04], [0.23, -1.94, 1.68], [1.63, 2.59, -0.19], [2.41, 1.91, -1.56], [1.31, 3.28, -1.8]],
 "forces": [[5.47, -0.83, -4.57], [-7.24, -5.16, -0.28], [7.93, 5.91, 2.0], [-1.34, -0.32, -7.92], [-3.16, 0.53, 4.1], [3.99, 3.38, -1.37], [-4.43, -0.98, -2.93], [-0.37, -0.86, -3.3], [-2.0, -0.9, 3.13], [-4.12, -4.76, 3.36], [4.6, 1.8, -0.9], [-1.52, 0.74, -0.45], [-1.43, 1.96, 1.9], [-1.06, -1.0, 2.69], [1.9, -0.05, -0.23], [0.55, -0.68, 0.0], [2.05, -1.33, 0.91], [0.85, 1.24, 2.92], [0.42, -0.09, -0.13], [0.13, 0.51, 0.87], [-1.37, 0.42, 0.2], [0.15, 0.45, 0.02]]}

Bond to hydrogen, length, relaxed length, force on H away from its neighbour:
C1–H12 1.04 1.09 1.62
C1–H13 1.25 1.09 -3.07
C1–H14 1.01 1.09 3.01
C5–H15 1.17 1.09 -1.75
C5–H16 1.11 1.08 -0.52
C7–H17 1.03 1.08 2.51
C7–H18 1.23 1.10 -3.19
C7–H19 1.11 1.08 -0.40
C11–H20 1.06 1.09 0.96
C11–H21 1.15 1.09 -1.41
C11–H22 1.08 1.08 0.35